Enthalpies of homolysis (calculated, gas phase, 298.15 K, from a machine-learned potential, ±0.4 kcal/mol)

OCCCP

| bond | radicals formed | enthalpy of homolysis (kcal/mol) |
| --- | --- | --- |
| C-P | [CH2]CCO + [PH2] | 70.9 |
| P-H | OCCC[PH] + hydrogen atom ([H]) | 81.7 |
| C-C | [CH2]O + [CH2]CP | 84.6 |
| C-C | [CH2]CO + [CH2]P | 85.5 |
| C-O | hydroxyl radical ([OH]) + [CH2]CCP | 94.3 |
| C-H | O[CH]CCP + hydrogen atom ([H]) | 94.8 |
| C-H | OCC[CH]P + hydrogen atom ([H]) | 95.5 |
| C-H | OC[CH]CP + hydrogen atom ([H]) | 98.5 |
| O-H | [O]CCCP + hydrogen atom ([H]) | 104.9 |

OCCP

| bond | radicals formed | enthalpy of homolysis (kcal/mol) |
| --- | --- | --- |
| C-P | [CH2]CO + [PH2] | 71.2 |
| P-H | OCC[PH] + hydrogen atom ([H]) | 82.0 |
| C-C | [CH2]O + [CH2]P | 82.7 |
| C-O | hydroxyl radical ([OH]) + [CH2]CP | 92.5 |
| C-H | O[CH]CP + hydrogen atom ([H]) | 93.8 |
| C-H | OC[CH]P + hydrogen atom ([H]) | 97.2 |
| O-H | [O]CCP + hydrogen atom ([H]) | 104.7 |